**Tautomers (calculated, gas phase, 298.15 K, from a machine-learned potential, ±0.6 kcal/mol)**

tautomer A: tautomer B, ΔH (A to B) (kcal/mol), ΔG (A to B) (kcal/mol)
CP(C)(=O)C1CCCC(=C(N)O)C1: CP(C)(=O)C1CCCC(C(N)=O)C1, -19.5, -21.2
CP(C)(=O)C1CCCC(C(=N)O)C1: CP(C)(=O)C1CCCC(C(N)=O)C1, -12.2, -12.8
CSc1cccc(OC=[N+]([O-])O)c1: CSc1cccc(OC[N+](=O)[O-])c1, -15.2, -14.7
C=C(O)N(C)Cc1ccc(F)cc1: CC(=O)N(C)Cc1ccc(F)cc1, -24.2, -25.0
CC=C(O)CCO: CCC(=O)CCO, -11.2, -11.4
CCC(O)=CCO: CCC(=O)CCO, -10.8, -11.3